# Electron affinities of radicals, computed (gas phase, 298.15 K, ±0.5 kcal/mol)

radical	anion	electron affinity (kcal/mol)
[O]C1CCC(S)CC1	[O-]C1CCC(S)CC1	50.7
OC1CCC([S])CC1	OC1CCC([S-])CC1	52.4
C=CC1=CN=C[N]1	C=Cc1cnc[n-]1	60.1
Cc1cnc([NH])nc1	Cc1cnc([NH-])nc1	52.5
CNCOC1([NH])CN1	CNCOC1([NH-])CN1	36.8
CNCOC1(N)C[N]1	CNCOC1(N)C[N-]1	38.5
CC(C)CC=CC[O]	CC(C)CC=CC[O-]	45.4
[NH]CC1CC1	[NH-]CC1CC1	17.6